**Vibrations (computed, isolated molecules, harmonic)**

ClCOc1nnn[nH]1, C2H3ClN4O:

Harmonic vibrations (cm^-1): 56, 68, 249, 281, 398, 523, 539, 703, 719, 741, 765, 988, 1019, 1048, 1060, 1078, 1138, 1280, 1298, 1363, 1396, 1490, 1505, 1632, 3127, 3214, 3678
Zero-point energy: 44.8 kcal/mol
Entropy at 298.15 K (vibrations below 60 cm^-1 counted as 60): 355.7 J/(mol K)
Rotational constants (GHz): 4.678, 1.017, 0.945

ClCSc1ncccc1SCC1CCCC1, C12H16ClNS2:

Harmonic vibrations (cm^-1): 21, 28, 44, 55, 69, 76, 111, 116, 164, 179, 224, 247, 281, 311, 344, 380, 410, 428, 463, 489, 532, 558, 617, 662, 692, 737, 756, 762, 775, 779, 804, 815, 851, 859, 900, 912, 967, 969, 976, 994, 999, 1053, 1061, 1078, 1092, 1126, 1144, 1151, 1171, 1188, 1214, 1222, 1247, 1251, 1260, 1262, 1278, 1292, 1301, 1324, 1337, 1348, 1355, 1401, 1416, 1424, 1460, 1468, 1489, 1497, 1502, 1524, 1594, 1607, 3009, 3020, 3031, 3038, 3049, 3064, 3086, 3092, 3100, 3109, 3114, 3119, 3181, 3189, 3190, 3216
Zero-point energy: 163.1 kcal/mol
Entropy at 298.15 K (vibrations below 60 cm^-1 counted as 60): 549.8 J/(mol K)
Rotational constants (GHz): 0.436, 0.346, 0.249